Vibrations, calculated (isolated molecules, harmonic):

**CS(=O)(=O)[C@H]1CCC[C@@H](OC(F)(F)F)C[C@@]1(NN)C(=O)O, C10H17F3N2O5S**

Vibrational wavenumbers, cm⁻¹: 25, 38, 56, 68, 77, 93, 114, 138, 143, 170, 184, 195, 210, 226, 254, 261, 290, 302, 324, 336, 339, 360, 372, 389, 413, 428, 453, 468, 488, 504, 515, 536, 574, 609, 634, 644, 670, 680, 702, 758, 784, 808, 838, 852, 876, 880, 926, 945, 971, 974, 980, 992, 1009, 1038, 1059, 1101, 1113, 1140, 1147, 1158, 1166, 1172, 1180, 1200, 1240, 1250, 1266, 1286, 1301, 1318, 1320, 1328, 1334, 1345, 1354, 1362, 1367, 1377, 1390, 1403, 1407, 1446, 1458, 1474, 1490, 1496, 1503, 1516, 1551, 1662, 1808, 3024, 3035, 3039, 3061, 3064, 3078, 3087, 3088, 3100, 3111, 3141, 3165, 3187, 3487, 3500, 3598, 3752
Zero-point energy: 783 kJ/mol
Entropy at 298.15 K (vibrations below 60 cm^-1 counted as 60): 616.4 J/(mol K)
Rotational constants (GHz): 0.498, 0.186, 0.169

**C#CCOC(=O)[C@H](N)OC(C)=O, C7H9NO4**

Vibrational wavenumbers, cm⁻¹: 27, 55, 65, 82, 95, 110, 137, 180, 236, 279, 309, 314, 319, 368, 399, 490, 548, 603, 646, 651, 688, 758, 777, 818, 906, 957, 981, 998, 1020, 1040, 1055, 1073, 1155, 1236, 1260, 1269, 1305, 1376, 1401, 1415, 1464, 1481, 1488, 1499, 1667, 1796, 1811, 2193, 3067, 3073, 3120, 3131, 3144, 3182, 3466, 3525, 3620
Zero-point energy: 419 kJ/mol
Entropy at 298.15 K (vibrations below 60 cm^-1 counted as 60): 482.8 J/(mol K)
Rotational constants (GHz): 1.751, 0.501, 0.445

**CS/C(=N\O)[C@H]1CCNC[C@H](N)[C@@]1(/C=N\O)/C=N/[C@H]1CN1, C12H22N6O2S**

Vibrational wavenumbers, cm⁻¹: 20, 30, 55, 69, 76, 86, 94, 102, 119, 132, 134, 171, 187, 191, 208, 226, 237, 253, 274, 282, 292, 307, 326, 344, 360, 368, 388, 410, 437, 456, 485, 510, 531, 562, 597, 605, 636, 663, 709, 737, 777, 794, 808, 830, 843, 864, 889, 891, 899, 912, 924, 952, 964, 970, 978, 988, 999, 1002, 1035, 1057, 1063, 1079, 1107, 1113, 1120, 1138, 1148, 1164, 1190, 1192, 1211, 1233, 1263, 1265, 1274, 1302, 1306, 1320, 1344, 1350, 1356, 1361, 1369, 1374, 1381, 1394, 1398, 1405, 1417, 1430, 1471, 1482, 1487, 1497, 1505, 1510, 1524, 1632, 1669, 1698, 1706, 2972, 3019, 3041, 3055, 3061, 3065, 3090, 3094, 3096, 3108, 3112, 3136, 3155, 3186, 3188, 3233, 3493, 3503, 3566, 3609, 3834, 3846
Zero-point energy: 944 kJ/mol
Entropy at 298.15 K (vibrations below 60 cm^-1 counted as 60): 651.9 J/(mol K)
Rotational constants (GHz): 0.340, 0.212, 0.200